Computed reaction enthalpies from bond strengths (gas phase, 298.15 K, bond dissociation enthalpies in kJ/mol, ±2 kJ/mol):

CS(=O)(=O)c1cccnc1C#N + ammonia, N → CS(N)(=O)=O + 2-cyanopyridine, N#Cc1ccccn1
Broken: S-C in CS(=O)(=O)c1cccnc1C#N 332.8, N-H in ammonia, N 448.6
Formed: S-N in CS(N)(=O)=O 328.2, C-H in 2-cyanopyridine, N#Cc1ccccn1 479.4
ΔH = 781.4 - 807.6 = -26.2 kJ/mol